Computed bond strengths (gas phase, 298.15 K, machine-learned potential, ±2 kJ/mol):

**C#Cc1cccnc1NC(C)=O**

bond: radicals formed, bond dissociation enthalpy (kJ/mol)
C-C: [C]#C + CC(=O)Nc1[c]cccn1, 580
C-H: [C]#Cc1cccnc1NC(C)=O + hydrogen atom ([H]), 541
C-H: C#Cc1c[c]cnc1NC(C)=O + hydrogen atom ([H]), 480
C-H: C#Cc1[c]ccnc1NC(C)=O + hydrogen atom ([H]), 475
C-N: C#Cc1[c]nccc1 + CC([NH])=O, 459
C-H: C#Cc1cc[c]nc1NC(C)=O + hydrogen atom ([H]), 451
N-H: C#Cc1cccnc1[N]C(C)=O + hydrogen atom ([H]), 421
C-H: C#Cc1cccnc1NC([CH2])=O + hydrogen atom ([H]), 410
C-C: C#Cc1cccnc1N[C]=O + methyl radical ([CH3]), 371
C-N: C#Cc1cccnc1[NH] + acetyl radical (C[C]=O), 359

**CC(C)CCC(C)S(C)(=O)=O**

C-H: [CH2]S(=O)(=O)C(C)CCC(C)C + hydrogen atom ([H]), 436
C-H: [CH2]C(C)CCC(C)S(C)(=O)=O + hydrogen atom ([H]), 427
C-H: [CH2]C(CCC(C)C)S(C)(=O)=O + hydrogen atom ([H]), 421
C-H: CC(C)[CH]CC(C)S(C)(=O)=O + hydrogen atom ([H]), 414
C-H: CC(C)C[CH]C(C)S(C)(=O)=O + hydrogen atom ([H]), 404
C-H: C[C](CCC(C)C)S(C)(=O)=O + hydrogen atom ([H]), 404
C-H: C[C](C)CCC(C)S(C)(=O)=O + hydrogen atom ([H]), 403
C-C: CC(C)CC[CH]S(C)(=O)=O + methyl radical ([CH3]), 378
C-C: [CH2]CC(C)C + C[CH]S(C)(=O)=O, 374
C-C: [CH2]C(C)C + [CH2]C(C)S(C)(=O)=O, 368
C-C: methyl radical ([CH3]) + C[CH]CCC(C)S(C)(=O)=O, 368
C-C: isopropyl radical (C[CH]C) + [CH2]CC(C)S(C)(=O)=O, 366
C-S: C[CH]CCC(C)C + C[S](=O)=O, 299
C-S: CC(C)CCC(C)[S](=O)=O + methyl radical ([CH3]), 294

**C#Cc1ccc2cc(O)oc2c1**

C-C: [C]#C + Oc1cc2cc[c]cc2o1, 588
C-H: [C]#Cc1ccc2cc(O)oc2c1 + hydrogen atom ([H]), 536
C-H: C#Cc1ccc2[c]c(O)oc2c1 + hydrogen atom ([H]), 511
C-O: C#Cc1ccc2c[c]oc2c1 + hydroxyl radical ([OH]), 501
C-H: C#Cc1[c]c2oc(O)cc2cc1 + hydrogen atom ([H]), 486
C-H: C#Cc1[c]cc2cc(O)oc2c1 + hydrogen atom ([H]), 478
C-H: C#Cc1c[c]c2cc(O)oc2c1 + hydrogen atom ([H]), 476
O-H: C#Cc1ccc2cc([O])oc2c1 + hydrogen atom ([H]), 285

**O=Cc1ccc2nc([N+](=O)[O-])[nH]c2c1**

C-H: O=Cc1c[c]c2nc([N+](=O)[O-])[nH]c2c1 + hydrogen atom ([H]), 484
C-H: O=Cc1[c]c2[nH]c([N+](=O)[O-])nc2cc1 + hydrogen atom ([H]), 482
C-H: O=Cc1[c]cc2nc([N+](=O)[O-])[nH]c2c1 + hydrogen atom ([H]), 477
N-H: O=Cc1ccc2c(c1)[N]C([N+](=O)[O-])=N2 + hydrogen atom ([H]), 438
C-C: formyl radical ([CH]=O) + O=[N+]([O-])c1nc2cc[c]cc2[nH]1, 416
C-H: O=[C]c1ccc2nc([N+](=O)[O-])[nH]c2c1 + hydrogen atom ([H]), 382
C-N: O=Cc1ccc2n[c][nH]c2c1 + O=[N+][O-], 296

**C=Cc1cccc(CCC=O)c1**

C-C: vinyl radical ([CH]=C) + O=CCCc1c[c]ccc1, 485
C-H: C=Cc1cc[c]c(CCC=O)c1 + hydrogen atom ([H]), 471
C-H: C=Cc1[c]ccc(CCC=O)c1 + hydrogen atom ([H]), 471
C-H: C=Cc1c[c]cc(CCC=O)c1 + hydrogen atom ([H]), 471
C-H: C=Cc1[c]c(CCC=O)ccc1 + hydrogen atom ([H]), 469
C-H: [CH]=Cc1cccc(CCC=O)c1 + hydrogen atom ([H]), 464
C-H: C=[C]c1cccc(CCC=O)c1 + hydrogen atom ([H]), 432
C-C: C=Cc1c[c]ccc1 + [CH2]CC=O, 430
C-H: C=Cc1cccc(C[CH]C=O)c1 + hydrogen atom ([H]), 379
C-H: C=Cc1cccc(CC[C]=O)c1 + hydrogen atom ([H]), 373
C-H: C=Cc1cccc([CH]CC=O)c1 + hydrogen atom ([H]), 371
C-C: [CH2]Cc1cccc(C=C)c1 + formyl radical ([CH]=O), 353
C-C: [CH2]c1cccc(C=C)c1 + [CH2]C=O, 297

**CC(=O)CCC(=O)N(C)CCC(C)=O**

C-H: [CH2]C(=O)CCN(C)C(=O)CCC(C)=O + hydrogen atom ([H]), 406
C-H: [CH2]C(=O)CCC(=O)N(C)CCC(C)=O + hydrogen atom ([H]), 406
C-H: CC(=O)C[CH]N(C)C(=O)CCC(C)=O + hydrogen atom ([H]), 404
C-H: CC(=O)C[CH]C(=O)N(C)CCC(C)=O + hydrogen atom ([H]), 403
C-H: CC(=O)[CH]CC(=O)N(C)CCC(C)=O + hydrogen atom ([H]), 398
C-H: [CH2]N(CCC(C)=O)C(=O)CCC(C)=O + hydrogen atom ([H]), 393
C-H: CC(=O)[CH]CN(C)C(=O)CCC(C)=O + hydrogen atom ([H]), 393
C-N: CC(=O)CC[C]=O + C[N]CCC(C)=O, 391
C-N: C[N]C(=O)CCC(C)=O + [CH2]CC(C)=O, 380
C-C: [CH2]CC(C)=O + CC(=O)CCN(C)[C]=O, 369
C-N: CC(=O)CC[N]C(=O)CCC(C)=O + methyl radical ([CH3]), 367
C-C: acetyl radical (C[C]=O) + [CH2]CC(=O)N(C)CCC(C)=O, 364
C-C: [CH2]CN(C)C(=O)CCC(C)=O + acetyl radical (C[C]=O), 358
C-C: CC(=O)CCC(=O)N(C)CC[C]=O + methyl radical ([CH3]), 357
C-C: methyl radical ([CH3]) + CC(=O)CCN(C)C(=O)CC[C]=O, 357
C-C: [CH2]C(C)=O + [CH2]C(=O)N(C)CCC(C)=O, 349
C-C: [CH2]N(C)C(=O)CCC(C)=O + [CH2]C(C)=O, 327